## Proton affinities (calculated, isolated molecules, 298.15 K, machine-learned potential, ±0.02 eV)

### C1NC2SCCC2O1

ion formed	atom	proton affinity (eV)
C1[NH2+]C2SCCC2O1	N	9.505
C1NC2[SH+]CCC2O1	S	8.616

### C1NC2SCCC2S1

ion formed	atom	proton affinity (eV)
C1[NH2+]C2SCCC2S1	N	9.484
C1CC2[SH+]CNC2S1	S	8.805
C1NC2[SH+]CCC2S1	S	8.492

### C1NCC2CCOC2N1

ion formed	atom	proton affinity (eV)
C1NCC2CCOC2[NH2+]1	N	9.881
C1NC2OCCC2C[NH2+]1	N	9.858

### C1NCC2OCCC2N1

ion formed	atom	proton affinity (eV)
C1NC2CCOC2C[NH2+]1	N	9.907
C1NCC2OCCC2[NH2+]1	N	9.855
C1NCC2[OH+]CCC2N1	O	8.671

### C1NCC2SCCC2N1

ion formed	atom	proton affinity (eV)
C1NC2CCSC2C[NH2+]1	N	9.868
C1NCC2SCCC2[NH2+]1	N	9.807
C1NCC2[SH+]CCC2N1	S	9.043

### C1NCC2SCSC2O1

ion formed	atom	proton affinity (eV)
C1[NH2+]CC2SCSC2O1	N	9.428
C1NCC2[SH+]CSC2O1	S	8.637
C1NCC2SC[SH+]C2O1	S	8.504

### C1NCc2nnoc2N1

ion formed	atom	proton affinity (eV)
C1NCc2n[nH+]oc2N1	N	9.008
C1NCc2[nH+]noc2N1	N	8.879

### C1Nc2[nH]nnc21

ion formed	atom	proton affinity (eV)
C1Nc2[nH]n[nH+]c21	N	9.445
C1Nc2[nH][nH+]nc21	N	9.205
C1[NH2+]c2[nH]nnc21	N	8.747

### C1Nc2nnsc2N1

ion formed	atom	proton affinity (eV)
C1Nc2n[nH+]sc2N1	N	9.656
C1Nc2[nH+]nsc2N1	N	9.435
C1Nc2snnc2[NH2+]1	N	8.904
C1Nc2nnsc2[NH2+]1	N	8.679

### C1OC2CCC2CS1

ion formed	atom	proton affinity (eV)
C1OC2CCC2C[SH+]1	S	8.756
C1[OH+]C2CCC2CS1	O	8.480

### C1OC2CCC2O1

ion formed	atom	proton affinity (eV)
C1OC2CCC2[OH+]1	O	8.260